Vibrations (computed, gas phase, harmonic)

**C=CO[C@H](/C=C/c1ccc(C#N)cc1)[N+](=O)[O-], C12H10N2O3**

Vibrational wavenumbers, cm⁻¹: 18, 35, 48, 55, 75, 100, 131, 145, 163, 189, 224, 260, 318, 336, 362, 406, 418, 461, 487, 542, 551, 572, 620, 655, 702, 721, 722, 747, 766, 836, 850, 856, 869, 877, 912, 972, 974, 988, 991, 994, 1038, 1093, 1131, 1165, 1199, 1224, 1233, 1241, 1277, 1305, 1317, 1330, 1348, 1361, 1383, 1404, 1444, 1454, 1548, 1606, 1633, 1658, 1684, 1712, 2281, 3102, 3153, 3178, 3187, 3190, 3199, 3213, 3214, 3233, 3273
Zero-point energy: 526.1 kJ/mol
Entropy at 298.15 K (vibrations below 60 cm^-1 counted as 60): 534.5 J/(mol K)
Rotational constants (GHz): 1.514, 0.160, 0.159

**C=CO[C@H](/C=C\c1ccc(C#N)cc1)[N+](=O)[O-], C12H10N2O3**

Vibrational wavenumbers, cm⁻¹: 28, 50, 58, 70, 84, 116, 128, 150, 168, 188, 241, 297, 323, 350, 392, 407, 413, 469, 526, 545, 568, 610, 622, 659, 689, 702, 719, 734, 775, 813, 833, 862, 867, 882, 906, 969, 983, 988, 1004, 1010, 1040, 1084, 1123, 1136, 1199, 1211, 1229, 1234, 1263, 1304, 1319, 1348, 1356, 1364, 1384, 1433, 1450, 1457, 1548, 1601, 1631, 1658, 1684, 1704, 2281, 3118, 3158, 3178, 3187, 3192, 3201, 3212, 3214, 3233, 3272
Zero-point energy: 527.6 kJ/mol
Entropy at 298.15 K (vibrations below 60 cm^-1 counted as 60): 527.0 J/(mol K)
Rotational constants (GHz): 0.924, 0.230, 0.219

**CC=C=CC(N)=O, C5H7NO**

Vibrational wavenumbers, cm⁻¹: 58, 96, 153, 196, 225, 246, 389, 480, 540, 576, 601, 655, 809, 881, 903, 922, 1062, 1095, 1100, 1137, 1280, 1375, 1412, 1429, 1494, 1508, 1619, 1758, 2015, 3044, 3110, 3137, 3151, 3191, 3607, 3745
Zero-point energy: 293.1 kJ/mol
Entropy at 298.15 K (vibrations below 60 cm^-1 counted as 60): 370.2 J/(mol K)
Rotational constants (GHz): 7.307, 1.277, 1.161

**O=C(CCl)Oc1ccccc1, C8H7ClO2**

Vibrational wavenumbers, cm⁻¹: 28, 41, 70, 89, 209, 267, 288, 392, 417, 502, 564, 568, 623, 693, 705, 772, 796, 841, 866, 918, 944, 957, 982, 1004, 1021, 1045, 1096, 1168, 1173, 1186, 1205, 1234, 1323, 1341, 1349, 1464, 1492, 1530, 1644, 1650, 1845, 3098, 3156, 3189, 3197, 3207, 3214, 3220
Zero-point energy: 350.4 kJ/mol
Entropy at 298.15 K (vibrations below 60 cm^-1 counted as 60): 420.3 J/(mol K)
Rotational constants (GHz): 3.503, 0.410, 0.386

**C=C[C@H](O)/C=C\C=O, C6H8O2**

Vibrational wavenumbers, cm⁻¹: 76, 99, 136, 170, 240, 291, 302, 366, 421, 456, 619, 656, 742, 818, 942, 948, 951, 1008, 1016, 1023, 1034, 1048, 1148, 1212, 1271, 1306, 1342, 1370, 1427, 1445, 1449, 1665, 1686, 1745, 2954, 3046, 3155, 3167, 3187, 3187, 3248, 3836
Zero-point energy: 336.2 kJ/mol
Entropy at 298.15 K (vibrations below 60 cm^-1 counted as 60): 380.7 J/(mol K)
Rotational constants (GHz): 3.458, 1.355, 1.163

**N#C[C@H](N)Cc1ccccc1, C9H10N2**

Vibrational wavenumbers, cm⁻¹: 44, 78, 100, 163, 230, 261, 307, 338, 409, 415, 489, 523, 574, 628, 674, 714, 760, 782, 854, 863, 887, 934, 942, 991, 1008, 1015, 1019, 1051, 1105, 1133, 1172, 1177, 1203, 1235, 1244, 1327, 1342, 1368, 1379, 1402, 1484, 1490, 1534, 1632, 1654, 1662, 2277, 3059, 3075, 3116, 3176, 3181, 3190, 3199, 3209, 3500, 3589
Zero-point energy: 455.6 kJ/mol
Entropy at 298.15 K (vibrations below 60 cm^-1 counted as 60): 410.9 J/(mol K)
Rotational constants (GHz): 1.966, 0.813, 0.673